## Interaction energies of c1cnc[nH]1 and isobutane, CC(C)C, C···C, calculated (gas phase, molecules kept rigid in the shapes that they have in contact, zero with the same shapes far apart, ±0.1 kcal/mol)

{"distance_angstrom": 3.36, "interaction_energy_kcal_per_mol": -1.5}
{"distance_angstrom": 3.56, "interaction_energy_kcal_per_mol": -2.6}
{"distance_angstrom": 3.76, "interaction_energy_kcal_per_mol": -2.9}
{"distance_angstrom": 3.96, "interaction_energy_kcal_per_mol": -2.7}
{"distance_angstrom": 4.16, "interaction_energy_kcal_per_mol": -2.4}
{"distance_angstrom": 4.46, "interaction_energy_kcal_per_mol": -1.9}
{"distance_angstrom": 4.76, "interaction_energy_kcal_per_mol": -1.4}
{"distance_angstrom": 5.26, "interaction_energy_kcal_per_mol": -0.8}
{"distance_angstrom": 5.76, "interaction_energy_kcal_per_mol": -0.5}
{"distance_angstrom": 6.76, "interaction_energy_kcal_per_mol": -0.2}
{"distance_angstrom": 7.76, "interaction_energy_kcal_per_mol": -0.1}
{"distance_angstrom": 9.76, "interaction_energy_kcal_per_mol": 0.0}